Calculated heats of reaction (isolated molecules, 298.15 K, ±0.5 to 1.2 kcal/mol):

reaction	type	reaction enthalpy (kcal/mol)
NC(=O)CCC(CO)C(N)=O + O (water) → N (ammonia) + NC(=O)CCC(CO)C(=O)O	hydrolysis of the C(=O)-N bond	4.4
NC(=O)CCC(CO)C(N)=O + C (methane) → CCCC(CO)C(N)=O + NC=O (formamide)	exchange of groups with methane	14.8
NC(=O)CCC(CO)C(N)=O + ClCl (chlorine) → NC(=O)CC(Cl)C(CO)C(N)=O + Cl (hydrogen chloride)	chlorination of a saturated carbon	-27.1
NC(=O)CCC(CO)C(N)=O + O (water) → N (ammonia) + NC(=O)C(CO)CCC(=O)O	hydrolysis of the C(=O)-N bond	3.1
C=C(COC=CCF)OC + BrBr (bromine) → COC(Br)(CBr)COC=CCF	addition of bromine to the C=C bond	-24.0
C=C(COC=CCF)OC + Br (hydrogen bromide) → COC(C)(Br)COC=CCF	addition of hydrogen bromide to the C=C bond	-17.1
C=C(COC=CCF)OC + O (water) → COC(CO)COC=CCF	addition of water to the C=C bond	-4.4
C=C(COC=CCF)OC + C (methane) → C=C(C)OC + COC=CCF	exchange of groups with methane	2.5
CC(CCc1cnnc(Br)n1)c1ccccc1Cc1conn1 + ClCl (chlorine) → CC(CC(Cl)c1cnnc(Br)n1)c1ccccc1Cc1conn1 + Cl (hydrogen chloride)	chlorination of a saturated carbon	-24.6
CC(CCc1cnnc(Br)n1)c1ccccc1Cc1conn1 + C (methane) → CCCCc1cnnc(Br)n1 + Cc1ccccc1Cc1conn1	exchange of groups with methane	6.0
CC(CCc1cnnc(Br)n1)c1ccccc1Cc1conn1 + ClCl (chlorine) → CC(CCc1cnnc(Br)n1)c1ccccc1Cc1nnoc1Cl + Cl (hydrogen chloride)	chlorination of the aromatic ring	-25.0
CC(CCc1cnnc(Br)n1)c1ccccc1Cc1conn1 + ClCl (chlorine) → CC(CCc1nc(Br)nnc1Cl)c1ccccc1Cc1conn1 + Cl (hydrogen chloride)	chlorination of the aromatic ring	-26.3
C=C(C)CC(=N)c1ccc([N+](=O)[O-])cc1 + BrBr (bromine) → CC(Br)(CBr)CC(=N)c1ccc([N+](=O)[O-])cc1	addition of bromine to the C=C bond	-27.2
C=C(C)CC(=N)c1ccc([N+](=O)[O-])cc1 + C (methane) → C=C(C)CC=N + Cc1ccc([N+](=O)[O-])cc1	exchange of groups with methane	7.9
C=C(C)CC(=N)c1ccc([N+](=O)[O-])cc1 + 3 [H][H] (hydrogen) → C=C(C)CC(=N)c1ccc(N)cc1 + 2 O (water)	reduction of the nitro group with hydrogen	-110.3
C=C(C)CC(=N)c1ccc([N+](=O)[O-])cc1 + [H][H] (hydrogen) → C=C(C)CC(N)c1ccc([N+](=O)[O-])cc1	hydrogenation of the C=N bond	-20.8
COCC(=O)CBr + CO (methanol) → COCC(O)(CBr)OC	addition of methanol to the carbonyl group	-12.5
COCC(=O)CBr + NO (hydroxylamine) → COCC(CBr)=NO + O (water)	oxime formation	-12.3
COCC(=O)CBr + [H][H] (hydrogen) → COCC(O)CBr	hydrogenation of the C=O bond	-20.0
COCC(=O)CBr + ClCl (chlorine) → O=C(CBr)COCCl + Cl (hydrogen chloride)	chlorination of a saturated carbon	-31.4
CCC1CC(NC(=O)Nc2nc[nH]n2)([Si](C)(C)C)C1 + ClCl (chlorine) → CCC1CC(NC(=O)Nc2n[nH]c(Cl)n2)([Si](C)(C)C)C1 + Cl (hydrogen chloride)	chlorination of the aromatic ring	-25.5
CCC1CC(NC(=O)Nc2nc[nH]n2)([Si](C)(C)C)C1 + O (water) → CCC1CC(N)([Si](C)(C)C)C1 + O=C(O)Nc1nc[nH]n1	hydrolysis of the C(=O)-N bond	7.9
CCC1CC(NC(=O)Nc2nc[nH]n2)([Si](C)(C)C)C1 + ClCl (chlorine) → C[Si](C)(C)C1(NC(=O)Nc2nc[nH]n2)CC(CCCl)C1 + Cl (hydrogen chloride)	chlorination of a saturated carbon	-27.3
CCC1CC(NC(=O)Nc2nc[nH]n2)([Si](C)(C)C)C1 + ClCl (chlorine) → CCC1CC(NC(=O)Nc2nc[nH]n2)([Si](C)(C)CCl)C1 + Cl (hydrogen chloride)	chlorination of a saturated carbon	-24.2